Isomers (computed, isolated molecules, 298.15 K)

**C11H19NO2 (±3 kJ/mol)**

{"isomer": "CC(=O)NC1(C(C)=O)CCCCCC1", "enthalpy_above_the_lowest_of_these_kj_per_mol": 0.0}
{"isomer": "CC(=O)N[C@H]1CCC[C@H]2OCC[C@H]2C1", "enthalpy_above_the_lowest_of_these_kj_per_mol": 23.6}
{"isomer": "O=C(N[C@H](CO)C1CC1)C1CCCC1", "enthalpy_above_the_lowest_of_these_kj_per_mol": 100.2}
{"isomer": "CC(=O)[C@H]1CCCC[C@@H]2NCO[C@@H]2C1", "enthalpy_above_the_lowest_of_these_kj_per_mol": 106.9}
{"isomer": "CO[C@](N)(O)[C@]12CC[C@]13C[C@H](C)[C@@H]3C2", "enthalpy_above_the_lowest_of_these_kj_per_mol": 280.7}

**C14H15NO3 (±1.2 kJ/mol)**

{"isomer": "C=C(C)C(=C)CO/C=C\\c1ccc([N+](=O)[O-])cc1", "enthalpy_above_the_lowest_of_these_kj_per_mol": 0.0}
{"isomer": "C=C(C)C(=C)CO/C=C/c1ccc([N+](=O)[O-])cc1", "enthalpy_above_the_lowest_of_these_kj_per_mol": 2.5}